Calculated positions (Å), a relaxed molecule. Atoms in the order of the SMILES, hydrogens last

18
C6H8N2O2
N 1.843 1.700 -2.461
C 1.060 1.314 -1.701
C 0.052 0.796 -0.749
N -1.301 0.861 -1.256
C 0.164 1.693 0.497
O -0.707 2.456 0.811
C 0.440 -0.649 -0.386
C -0.448 -1.195 0.689
C 0.088 -2.082 1.717
O -0.157 -0.702 2.006
H -1.326 0.763 -2.261
H -1.714 1.749 -0.997
H 1.103 1.598 1.060
H 0.365 -1.257 -1.288
H 1.478 -0.676 -0.048
H -1.506 -1.237 0.462
H 1.135 -2.359 1.680
H -0.570 -2.774 2.224

Bonds of each atom but hydrogen, with their lengths:
N1: C2 1.157
C2: N1 1.157, C3 1.480
C3: C2 1.480, N4 1.446, C5 1.539, C7 1.540
N4: C3 1.446, H11 1.010, H12 1.013
C5: C3 1.539, O6 1.200, H13 1.099
O6: C5 1.200
C7: C3 1.540, C8 1.497, H14 1.090, H15 1.092
C8: C7 1.497, C9 1.460, O10 1.436, H16 1.083
C9: C8 1.460, O10 1.431, H17 1.084, H18 1.081
O10: C8 1.436, C9 1.431

Double bond: C5=O6
Triple bond: N1#C2

SMILES: N#C[C@](N)(C=O)C[C@H]1CO1